# Geometry (computed, isolated molecules, Å, at the energy minimum)

18
C6H7NO4
C -0.1065 0.8747 0.4497
O 1.5278 2.6395 0.3780
H 0.2478 -1.5810 -2.7240
C -0.5971 -1.3460 3.0127
H 1.3317 0.8799 1.9165
H -1.4936 -1.9617 -2.5922
O -0.8190 -0.6904 -1.1805
H 0.5752 3.1828 -1.6407
C -0.5708 -1.8081 -2.0467
H -0.3180 -2.6841 -1.4562
C 0.2265 -0.3300 -0.4382
C -0.1200 -0.3912 2.4528
H -1.1824 1.0378 0.4250
N 0.3425 0.7047 1.8102
C 0.5956 2.0857 -0.1323
O 1.3017 -0.8654 -0.4461
O 0.0588 2.4364 -1.3105
H -1.0001 -2.1836 3.5224

Structure: C#CN[C@@H](C(=O)O)C(=O)OC

19
C6H9NO3
C 0.5936 0.5015 -0.1964
H 0.0234 0.9518 1.8081
H 2.1741 -2.9823 2.3388
C -0.3863 0.3946 0.9637
C 1.3518 -2.3898 2.0284
O -1.5591 2.3521 0.3680
H 1.1313 0.9438 -2.7163
O -0.0236 -0.0659 -1.3245
H -1.3788 -1.4085 0.8225
N -0.6668 -0.9655 1.3843
H 1.5085 -0.0422 0.0625
H 0.2899 -0.5229 -3.2657
O -2.7389 0.4446 0.4296
C 0.8359 -0.0732 -2.4424
H -2.4223 2.6783 0.0843
H 0.8427 1.5530 -0.3740
C -1.7011 1.0296 0.5679
C 0.3898 -1.7386 1.7009
H 1.7357 -0.6604 -2.2398

Structure: C#CN[C@@H](COC)C(=O)O

20
C6H8F3NO2
C 0.4688 1.3742 1.9141
H 0.3301 1.4459 2.9836
H 1.0114 2.1712 1.4253
H -2.2923 1.9655 -1.4157
H -0.8783 -0.6271 2.9292
H -0.2387 -1.7329 1.7079
H -1.7597 -0.8999 1.4199
N 0.6699 -1.0367 -0.6851
F 1.0213 -0.3521 -2.8671
F 1.7927 -2.2453 -2.1886
O -1.9147 -0.2945 -1.3332
H 0.8855 1.0397 -0.5703
F 2.6664 -0.3881 -1.4971
C -0.7670 -0.7918 1.8606
C -1.1597 0.5597 -0.9481
O -1.4159 1.8714 -1.0206
H -0.1024 -1.6646 -0.8781
C 1.5222 -1.0063 -1.7931
C 0.1737 0.2731 -0.2728
C -0.0134 0.3383 1.2293

Structure: C=C(C)[C@@H](NC(F)(F)F)C(=O)O

22
C7H11NO3
H 1.0633 0.6148 1.4097
C 1.1235 -1.5944 -0.2162
H 1.3773 -2.2439 -2.2904
O 0.6281 2.9842 0.9003
H 0.6600 3.8488 0.4715
C 1.2777 -2.5854 -1.2667
O -0.0138 -2.3601 -0.6777
O 0.7506 2.3533 -1.2476
N 1.2081 -0.2204 -0.4910
H 1.4141 -1.8467 0.7962
H -2.3898 -0.0923 2.1550
C -0.9311 0.3611 0.7053
H -1.5495 -0.4633 -1.1654
H -1.7957 1.2769 -1.0376
H 1.7238 -3.5470 -1.0491
C 0.6670 2.0693 -0.0815
C 0.5392 0.6590 0.4543
C -1.3510 0.1251 1.9486
H -2.8679 0.1656 -0.1737
C -1.8402 0.3367 -0.4852
H 0.9743 0.0163 -1.4458
H -0.6679 0.1424 2.7869

Structure: C=C(C)[C@@H](N[C@@H]1CO1)C(=O)O

30
C12H15NO2
C 2.1429 -0.9945 -0.5970
C 0.9734 -0.5727 -1.4852
H -0.0927 -1.0848 0.8172
H -2.8745 2.9833 1.0017
O 1.9023 -1.6639 -3.3827
H -3.4492 2.2405 3.4516
H 3.7059 -0.3608 0.6534
C 2.3642 -2.4671 -0.4350
C -1.6590 -0.0428 1.8395
C -2.2724 2.0841 0.9617
H -1.7688 -0.8283 2.5767
C -2.4565 1.0908 1.9280
H 2.1630 -1.5150 -4.3006
H 0.2164 -1.3701 -1.4376
H 2.5706 -2.9469 -1.3904
O 1.3359 0.4866 -3.6260
N 0.4159 0.7034 -1.1384
H 3.1942 -2.6592 0.2409
C 2.8828 -0.0716 0.0152
H -3.3325 0.5176 3.8033
H 2.6623 0.9797 -0.0979
H 0.2712 1.3017 -1.9365
C 1.4146 -0.4952 -2.9357
C -0.5387 0.7976 -0.1316
H -4.4967 1.1004 2.6183
H -1.2092 2.7336 -0.7808
C -1.3354 1.9471 -0.0474
C -3.4888 1.2456 3.0093
H 1.4691 -2.9412 -0.0245
C -0.7102 -0.1980 0.8303

Structure: C=C(C)[C@@H](Nc1ccc(C)cc1)C(=O)O

25
C8H13NO3
H 1.1063 -0.7396 0.4134
H -1.2922 0.3866 0.2854
C 1.0714 1.6821 -0.5944
C 0.4229 -0.6737 -0.4442
H 0.7016 1.1407 1.4372
H -1.7160 -0.9983 -0.6889
O -0.5646 -2.4181 1.6179
C -1.0234 -0.6504 0.0838
H 0.7300 2.9798 -2.2609
H -2.6324 -1.8234 2.9301
H -3.3079 -0.8699 1.5761
C -2.4265 -1.0594 2.1879
O 0.5377 -3.0723 -0.7499
H 2.3826 2.3856 -2.1314
C 0.7038 -1.8876 -1.3285
N 0.6819 0.5084 -1.2131
C 1.0202 1.8941 0.7321
C 1.5252 2.7378 -1.5559
O 1.0566 -1.7819 -2.4736
H 1.0804 0.3081 -2.1183
H -2.1744 -0.1217 2.6857
H 0.2625 -2.9511 0.1831
C -1.2722 -1.4692 1.3242
H 1.3137 2.8525 1.1282
H 1.8128 3.6408 -1.0260

Structure: C=C(C)N[C@@H](CC(C)=O)C(=O)O